One bond to hydrogen stretched or pressed, computed positions (Å) and forces (eV/Å, ±0.009). Atoms in the order of the SMILES, hydrogens last

molecule,bond,relaxed length (Å),length (Å),"force on H, away from its neighbour (eV/Å)",energy above the relaxed shape (eV)
CC(=O)Cc1nccc(CCl)n1,C4–H17,1.090,1.418,-4.499,0.995
CC/C(=N\CCCl)OC,C1–H12,1.090,1.003,3.660,0.144
COC[C@H]1CC[C@H]1NC(C)=O,C10–H25,1.087,1.413,-4.639,1.023
C=C[C@H](SC)S/C=C/C#CC,C7–H19,1.083,1.408,-4.619,1.017

CC(=O)Cc1nccc(CCl)n1

atom x y z Fx Fy Fz
C1 -0.200 -2.377 -1.372 -0.044 0.029 0.035
C2 1.215 -2.196 -0.896 -0.030 -0.216 0.268
O3 2.167 -2.602 -1.521 0.016 0.055 -0.001
C4 1.414 -1.500 0.447 -0.396 -2.567 2.462
C5 0.431 -0.396 0.695 -0.117 -0.199 0.277
N6 -0.597 -0.650 1.512 -0.061 0.061 0.024
C7 -1.464 0.347 1.687 -0.023 -0.016 -0.014
C8 -1.332 1.580 1.065 0.041 0.002 -0.027
C9 -0.235 1.734 0.231 -0.048 0.011 0.019
C10 0.097 2.982 -0.537 0.015 -0.020 -0.003
Cl11 -1.111 4.272 -0.382 -0.009 0.006 0.003
N12 0.647 0.749 0.043 0.092 -0.117 -0.002
H13 -0.218 -3.055 -2.217 0.006 -0.004 -0.015
H14 -0.830 -2.748 -0.563 0.028 0.008 -0.017
H15 -0.603 -1.409 -1.673 -0.006 0.000 -0.013
H16 2.432 -1.119 0.471 0.005 -0.180 0.193
H17 1.249 -2.486 1.452 0.518 3.130 -3.190
H18 -2.296 0.147 2.349 0.012 0.002 -0.003
H19 -2.044 2.374 1.219 -0.005 0.009 0.003
H20 0.190 2.739 -1.592 0.002 0.008 0.004
H21 1.047 3.377 -0.188 0.000 0.000 -0.004

CC/C(=N\CCCl)OC

atom x y z Fx Fy Fz
C1 -0.965 -0.297 2.310 0.903 -1.739 -2.820
C2 -0.990 0.632 1.099 0.048 -0.034 -0.068
C3 -0.648 -0.112 -0.162 -0.052 0.011 0.008
N4 0.485 -0.391 -0.658 0.039 0.000 -0.016
C5 1.686 0.087 -0.014 -0.007 0.032 -0.009
C6 2.389 1.100 -0.892 -0.008 -0.014 -0.004
Cl7 1.460 2.625 -0.988 -0.002 0.000 -0.001
O8 -1.774 -0.551 -0.764 0.009 -0.008 -0.009
C9 -1.583 -1.322 -1.947 -0.020 0.009 0.008
H10 -1.660 -1.124 2.175 0.023 -0.032 -0.066
H11 0.029 -0.715 2.464 0.014 -0.041 -0.063
H12 -1.227 0.199 3.142 -0.960 1.831 3.020
H13 -0.297 1.460 1.234 -0.003 -0.002 0.001
H14 -1.984 1.054 0.971 -0.017 0.006 0.002
H15 1.528 0.520 0.977 0.004 -0.003 0.002
H16 2.367 -0.759 0.102 0.005 -0.019 -0.001
H17 3.366 1.356 -0.493 0.006 0.005 0.004
H18 2.483 0.728 -1.908 -0.001 0.002 0.007
H19 -1.084 -0.731 -2.711 0.003 0.001 0.004
H20 -0.978 -2.202 -1.737 0.000 -0.009 -0.001
H21 -2.580 -1.605 -2.270 0.014 0.003 0.002

COC[C@H]1CC[C@H]1NC(C)=O

atom x y z Fx Fy Fz
C1 -2.529 -1.551 0.370 -0.016 0.006 -0.001
O2 -1.153 -1.278 0.231 0.012 0.000 0.006
C3 -0.619 -0.706 1.414 0.010 0.005 0.003
C4 0.872 -0.522 1.276 -0.010 0.006 -0.009
C5 1.646 -1.772 0.795 0.025 -0.005 -0.006
C6 1.719 -1.164 -0.626 0.030 0.010 0.025
C7 1.324 0.201 -0.026 0.023 -0.007 -0.004
N8 0.365 0.995 -0.737 -0.086 0.019 -0.057
C9 0.496 2.337 -0.916 0.050 0.383 0.195
C10 -0.620 2.989 -1.697 -0.751 3.370 1.569
O11 1.452 2.974 -0.505 0.010 -0.091 -0.031
H12 -2.874 -1.979 -0.566 0.001 -0.004 -0.008
H13 -2.707 -2.264 1.179 0.005 0.003 0.003
H14 -3.093 -0.637 0.580 0.001 -0.003 0.003
H15 -0.836 -1.360 2.268 0.003 -0.006 -0.006
H16 -1.102 0.262 1.599 -0.004 0.002 0.005
H17 1.235 -0.064 2.197 -0.007 -0.003 -0.005
H18 2.624 -1.851 1.266 -0.021 -0.003 -0.005
H19 1.125 -2.723 0.885 0.002 0.011 0.004
H20 0.931 -1.554 -1.264 -0.011 -0.005 -0.005
H21 2.673 -1.208 -1.146 -0.015 -0.001 -0.006
H22 2.185 0.839 0.159 -0.006 -0.008 0.001
H23 -0.476 0.535 -1.041 -0.011 -0.017 0.018
H24 -0.281 3.150 -2.719 -0.042 0.277 0.093
H25 -0.895 4.251 -1.124 0.900 -4.141 -1.887
H26 -1.527 2.390 -1.720 -0.087 0.201 0.105

C=C[C@H](SC)S/C=C/C#CC

atom x y z Fx Fy Fz
C1 2.328 -0.846 -1.780 -0.004 0.007 0.004
C2 1.106 -0.904 -2.307 -0.064 -0.018 -0.032
C3 -0.059 -1.505 -1.598 0.027 -0.069 0.009
S4 -0.812 -2.762 -2.653 0.006 0.009 -0.008
C5 -1.944 -3.516 -1.472 0.000 0.004 -0.008
S6 -1.319 -0.229 -1.230 0.293 0.128 0.056
C7 -0.455 0.697 -0.028 3.925 0.376 -0.748
C8 -1.079 1.300 0.998 0.355 0.120 0.024
C9 -0.407 2.161 1.909 -0.007 0.042 0.050
C10 0.138 2.898 2.699 -0.040 -0.048 -0.047
C11 0.800 3.790 3.644 0.012 0.023 0.000
H12 3.146 -0.389 -2.316 0.028 0.008 -0.020
H13 2.537 -1.260 -0.803 0.007 -0.011 0.022
H14 0.900 -0.481 -3.283 0.001 0.001 -0.002
H15 0.252 -1.964 -0.659 -0.007 0.020 -0.007
H16 -2.672 -2.793 -1.114 -0.007 0.002 0.005
H17 -2.457 -4.313 -2.005 0.001 0.002 -0.001
H18 -1.394 -3.942 -0.636 0.004 -0.004 0.013
H19 0.927 0.869 -0.237 -4.533 -0.531 0.713
H20 -2.142 1.148 1.145 0.004 -0.050 -0.035
H21 0.083 4.477 4.088 0.003 -0.001 0.004
H22 1.570 4.377 3.145 -0.004 -0.008 0.009
H23 1.270 3.224 4.446 0.002 -0.001 -0.001